A distorted molecule: calculated positions (Å) and forces (meV/Å, ±9); atoms in the order of the SMILES, hydrogens last

# CS(=O)(=O)/C=C/[C@@H](C=O)c1ccccc1

Energy above the relaxed shape: 390 meV

27
positions, forces
C -4.215 -1.549 -0.738 -14 28 -3
S -3.388 -0.218 0.077 10 52 -32
O -4.028 -0.010 1.343 4 -3 -8
O -3.260 0.859 -0.862 -10 -52 44
C -1.789 -0.870 0.397 15 4 -19
C -0.745 -0.452 -0.311 7 -22 24
C 0.662 -0.902 -0.065 -14 138 -164
C 1.223 -1.633 -1.273 -10 16 -52
O 0.620 -1.805 -2.302 14 -7 34
C 1.570 0.266 0.263 12 -1054 2172
C 2.093 0.425 1.543 -38 -253 426
C 2.911 1.510 1.840 8 -2 9
C 3.213 2.444 0.856 253 308 155
C 2.694 2.290 -0.427 1452 1519 1357
C 1.918 1.217 -0.621 -2568 -821 -6244
H -3.709 -1.757 -1.675 11 -3 -12
H -4.221 -2.417 -0.086 -2 -17 16
H -5.231 -1.202 -0.915 4 -7 1
H -1.732 -1.578 1.214 1 -2 2
H -0.907 0.269 -1.103 -1 21 -22
H 0.692 -1.607 0.771 30 46 3
H 2.259 -1.993 -1.149 7 -3 0
H 1.854 -0.298 2.313 31 19 46
H 3.309 1.626 2.838 -8 -6 -16
H 3.847 3.288 1.086 27 12 61
H 2.926 3.013 -1.195 -129 -159 -69
H 1.476 1.092 -1.721 911 245 2290